**Calculated reaction enthalpies from bond strengths (isolated molecules, 298.15 K, bond dissociation enthalpies in kcal/mol, machine-learned potential, ±0.6 kcal/mol)**

CC(C)(C)OC(O)c1ccccc1O + hydrogen bromide (Br) → Oc1ccccc1Br + CC(C)(C)OCO; broken C-C in CC(C)(C)OC(O)c1ccccc1O 103.4, Br-H in hydrogen bromide (Br) 87.2; formed C-Br in Oc1ccccc1Br 84.2, C-H in CC(C)(C)OCO 94.8; ΔH 190.6 - 179.0 = 11.6 kcal/mol

N#CCOc1cccc(C(=O)O)c1 + chlorine (ClCl) → hydrogen chloride (Cl) + N#CCOc1ccc(Cl)c(C(=O)O)c1; broken H-C in N#CCOc1cccc(C(=O)O)c1 114.8, Cl-Cl in chlorine (ClCl) 57.8; formed H-Cl in hydrogen chloride (Cl) 103.0, C-Cl in N#CCOc1ccc(Cl)c(C(=O)O)c1 92.9; ΔH 172.6 - 195.9 = -23.3 kcal/mol